## Enthalpies of isomers, calculated (gas phase, 298.15 K, ±1.4 kJ/mol)

### C12H11ClO2

isomer: relative enthalpy (kJ/mol)
C=C/C=C\C(=O)OCc1ccc(Cl)cc1: 6.8
C=C/C=C/C(=O)OCc1ccc(Cl)cc1: 0.0

### C4H4ClF3O

O[C@@H](/C=C\Cl)C(F)(F)F: 56.3
FC(F)(F)O/C=C\CCl: 54.1
O=C[C@@H](Cl)CC(F)(F)F: 9.7
O=C(CCl)CC(F)(F)F: 0.0